Isomers (computed, gas phase, 298.15 K)

C6H10N2O5S (±0.2 kcal/mol)

isomer: ΔH relative to the lowest isomer listed (kcal/mol)
- NC[C@@]1([N+](=O)[O-])CCO[C@H]1SC(=O)O: 0.0
- NC[C@@]1([N+](=O)[O-])CCO[C@@H]1SC(=O)O: 0.2

C6H8FNO3 (±0.2 kcal/mol)

- C=C(CF)CO/C=C/[N+](=O)[O-]: 0.0
- C=C(CF)CO/C=C\[N+](=O)[O-]: 4.3

C6H7F3 (±0.19 kcal/mol)

- C=C/C(C)=C/C(F)(F)F: 0.0
- C=C/C(C)=C\C(F)(F)F: 0.5

C15H18Cl2FN3O2S (±0.3 kcal/mol)

- C=C[C@@H]1CCSC[C@@]1(C(=O)Oc1ncnnc1Cl)[C@](C)(CF)CCl: 0.0
- C=C[C@@H]1CCSC[C@]1(C(=O)Oc1ncnnc1Cl)[C@](C)(CF)CCl: 0.3
- C=C[C@@H]1CCSC[C@@]1(C(=O)Oc1ncnnc1Cl)[C@@](C)(CF)CCl: 0.4
- C=C[C@@H]1CCSC[C@]1(C(=O)Oc1ncnnc1Cl)[C@@](C)(CF)CCl: 0.4

C17H29NO3 (±0.9 kcal/mol)

- C[C@@H]([C@@H]1OCC[C@@H]2CCCC[C@H]2O1)N1CC[C@H]2OCC[C@H]21: 0.0
- O=C[C@@H]1C[C@@](CCO)(C[C@]23CCC[C@H]2CCC3)C[C@H]1NO: 25.6
- CCO[C@@H]1C[C@@]2(O)CO[C@H]2C[C@@H]1/C=C\[C@H]1CCCNCC1: 31.5

C8H11FN4O4S2 (±0.3 kcal/mol)

- Nc1onnc1NS(=O)(=O)[C@@H]1S[C@H]2C[C@@]2(CO)[C@@H]1F: 0.0
- Nc1onnc1NS(=O)(=O)[C@@H]1S[C@@H]2C[C@]2(CO)[C@H]1F: 0.8
- Nc1onnc1NS(=O)(=O)[C@@H]1S[C@@H]2C[C@]2(CO)[C@@H]1F: 2.8

C14H19F3N4 (±0.9 kcal/mol)

- Nc1nc(CCN2CC[C@@H]3CCC[C@@H]32)ncc1C(F)(F)F: 0.0
- FC(F)(F)c1cncc(CN[C@@H]2C[C@@H]3NCC[C@@H]3CN2)c1: 23.6

C6H7NO4 (±0.5 kcal/mol)

- C#CCOC(=O)OCC(N)=O: 0.0
- N#CCOC(=O)OC[C@@H]1CO1: 10.6